Computed geometry (gas phase, Å, at the energy minimum)

23
C6H13N3O
H 1.04 1.88 -1.47
C 0.13 -0.55 1.34
H -0.16 0.59 -1.70
C -0.87 0.50 0.87
N -0.19 1.58 0.18
N 0.89 -1.06 0.20
H -0.61 3.41 -0.72
N -0.27 -3.09 0.17
H -1.90 2.21 -0.93
H -1.62 0.01 0.22
C 1.54 0.01 -0.54
H -1.40 0.91 1.74
H -1.65 2.99 0.65
H 2.05 -0.42 -1.39
H -0.39 -1.36 1.84
H 0.83 -0.09 2.04
H -0.33 -3.95 -0.35
O 0.78 -2.32 -1.69
H 2.27 0.48 0.13
H -0.05 -3.23 1.14
C -1.14 2.60 -0.23
C 0.53 1.05 -0.98
C 0.50 -2.16 -0.52

Structure: CN1CCN(C(N)=O)CC1

20
C5H12N2S
H 1.49 1.49 0.80
H 0.46 -2.29 -0.13
H 0.82 1.00 -2.70
S -1.99 -0.78 1.97
H -0.16 2.04 -1.65
H -0.34 -0.95 -2.01
C -0.45 -1.70 -0.00
C 0.62 0.85 0.62
N 0.70 0.32 -0.73
H -0.28 1.47 0.75
H 1.55 -0.85 1.54
H 0.52 0.09 2.64
C -0.43 -0.55 -1.00
H -1.31 -2.35 -0.17
N -0.48 -1.24 1.38
H 1.61 2.03 -1.51
C 0.61 -0.29 1.63
H -2.31 0.31 1.23
C 0.74 1.40 -1.70
H -1.38 0.00 -0.94

Structure: CN1CCN(S)CC1

21
C5H11N3O2
N 0.05 1.38 0.65
H 1.88 -1.39 0.20
C -1.25 0.83 0.27
O -1.08 3.10 1.53
H 0.77 -0.11 1.95
H -1.87 1.64 -0.09
H 0.72 -3.02 -1.06
C 0.04 -2.25 -1.41
C 1.06 0.40 1.02
H 2.00 0.91 1.18
H -0.93 -2.71 -1.60
H -1.99 -0.65 -1.07
H -0.66 0.32 -1.73
N -0.10 -1.22 -0.39
C 1.18 -0.61 -0.10
C -1.03 -0.19 -0.83
H 0.42 -1.85 -2.36
H 1.59 -0.11 -0.99
H -1.73 0.36 1.13
O 0.96 2.71 2.19
N -0.03 2.46 1.53

Structure: CN1CCN([N+](=O)[O-])CC1